Conformers (calculated, isolated molecules, atoms numbered as in the SMILES, hydrogens last, ±0.4 kJ/mol):

CN[C@]1(Cl)C[C@H](C(C)=O)ON1

conformer: shape, relative energy (kJ/mol)
- 1: C1-N2-C3-Cl4 -63°; C5-C6-C7-C8 -140°, 0.00
- 2: C1-N2-C3-Cl4 60°; C5-C6-C7-C8 -140°, 1.61
- 3: C1-N2-C3-Cl4 67°; C5-C6-C7-C8 -157°, 3.94
- 4: C1-N2-C3-Cl4 -52°; C5-C6-C7-C8 -159°, 6.01

CN[C@]1(Cl)C[C@H](F)[C@H](C(=O)O)[C@](NN)(C(C)C)C[C@H]1Cl

- 1: C1-N2-C3-Cl4 63°; C6-C8-C9-O10 -71°; C8-C9-O11-H29 -178°; C8-C12-N13-N14 169°; C12-N13-N14-H31 152°, 0.00
- 2: C1-N2-C3-Cl4 -56°; C6-C8-C9-O10 -11°; C8-C9-O11-H29 15°; C8-C12-N13-N14 179°; C12-N13-N14-H31 142°, 6.18
- 3: C1-N2-C3-Cl4 -171°; C6-C8-C9-O10 -46°; C8-C9-O11-H29 -180°; C8-C12-N13-N14 -68°; C12-N13-N14-H31 -90°, 8.69
- 4: C1-N2-C3-Cl4 62°; C6-C8-C9-O10 112°; C8-C9-O11-H29 179°; C8-C12-N13-N14 170°; C12-N13-N14-H31 149°, 13.91
- 5: C1-N2-C3-Cl4 -173°; C6-C8-C9-O10 -73°; C8-C9-O11-H29 -178°; C8-C12-N13-N14 53°; C12-N13-N14-H31 145°, 18.48

CN[C@]1(Cl)CC[C@H]([N+](=O)[O-])C1

- 1: C1-N2-C3-Cl4 63°; C6-C7-N8-O9 -52°, 0.00
- 2: C1-N2-C3-Cl4 -62°; C6-C7-N8-O9 127°, 0.04
- 3: C1-N2-C3-Cl4 -74°; C6-C7-N8-O9 127°, 19.77
- 4: C1-N2-C3-Cl4 74°; C6-C7-N8-O9 119°, 19.96
- 5: C1-N2-C3-Cl4 169°; C6-C7-N8-O9 117°, 25.38

CN[C@]1(Cl)CC[C@@H]2[C@H](Cl)CC[C@]21S[C@H]1SCC[C@@]1(SC)B(O)O

- 1: C1-N2-C3-Cl4 69°; C11-C12-S13-C14 68°; C12-S13-C14-S15 104°; C17-C18-S19-C20 67°; C17-C18-B21-O22 -163°, 0.00
- 2: C1-N2-C3-Cl4 66°; C11-C12-S13-C14 63°; C12-S13-C14-S15 100°; C17-C18-S19-C20 150°; C17-C18-B21-O22 96°, 3.17

CN[C@]1(Cl)CC[C@@H]2[C@H](Cl)CC[C@@]21S[C@H]1SCC[C@]1(SC)B(O)O

- 1: C1-N2-C3-Cl4 64°; C11-C12-S13-C14 -82°; C12-S13-C14-S15 59°; C17-C18-S19-C20 176°; C17-C18-B21-O22 89°, 0.00
- 2: C1-N2-C3-Cl4 64°; C11-C12-S13-C14 5°; C12-S13-C14-S15 70°; C17-C18-S19-C20 -75°; C17-C18-B21-O22 -179°, 3.94
- 3: C1-N2-C3-Cl4 66°; C11-C12-S13-C14 -42°; C12-S13-C14-S15 92°; C17-C18-S19-C20 -147°; C17-C18-B21-O22 27°, 5.28
- 4: C1-N2-C3-Cl4 62°; C11-C12-S13-C14 54°; C12-S13-C14-S15 79°; C17-C18-S19-C20 165°; C17-C18-B21-O22 19°, 9.64
- 5: C1-N2-C3-Cl4 63°; C11-C12-S13-C14 -81°; C12-S13-C14-S15 60°; C17-C18-S19-C20 -52°; C17-C18-B21-O22 -153°, 26.05

CN[C@]1(Cl)CC[C@@H]2[C@H](Cl)CC[C@@]21S[C@@H]1SCC[C@]1(SC)B(O)O

- 1: C1-N2-C3-Cl4 62°; C11-C12-S13-C14 71°; C12-S13-C14-S15 -77°; C17-C18-S19-C20 -69°; C17-C18-B21-O22 -13°, 0.00
- 2: C1-N2-C3-Cl4 66°; C11-C12-S13-C14 -179°; C12-S13-C14-S15 -75°; C17-C18-S19-C20 -75°; C17-C18-B21-O22 173°, 6.70
- 3: C1-N2-C3-Cl4 63°; C11-C12-S13-C14 -19°; C12-S13-C14-S15 -70°; C17-C18-S19-C20 54°; C17-C18-B21-O22 -14°, 9.21
- 4: C1-N2-C3-Cl4 62°; C11-C12-S13-C14 60°; C12-S13-C14-S15 -93°; C17-C18-S19-C20 156°; C17-C18-B21-O22 10°, 17.63